Bonds broken and formed, computed (isolated molecules, 298.15 K, bond dissociation enthalpies in kcal/mol, machine-learned potential, ±0.6 kcal/mol)

CS(=O)(=O)CC=CC(=O)CC(N)=O + hydrogen ([H][H]) -> dimethyl sulfone (CS(C)(=O)=O) + C=CC(=O)CC(N)=O: ΔH -6.3 kcal/mol
  broken: C-C in CS(=O)(=O)CC=CC(=O)CC(N)=O 104.9, H-H in hydrogen ([H][H]) 104.1
  formed: C-H in dimethyl sulfone (CS(C)(=O)=O) 104.6, C-H in C=CC(=O)CC(N)=O 110.7

CS(=O)(=O)CC=CC(=O)CS(C)(=O)=O + hydrogen peroxide (OO) -> CS(=O)(=O)CC=CC(=O)CO + CS(=O)(=O)O: ΔH -64.7 kcal/mol
  broken: C-S in CS(=O)(=O)CC=CC(=O)CS(C)(=O)=O 64.8, O-O in hydrogen peroxide (OO) 50.1
  formed: C-O in CS(=O)(=O)CC=CC(=O)CO 89.2, S-O in CS(=O)(=O)O 90.4

CS(=O)(=O)CC=CC(=O)C[N+](=O)[O-] + chlorine (ClCl) -> O=C(Cl)C[N+](=O)[O-] + CS(=O)(=O)CC=CCl: ΔH -23.4 kcal/mol
  broken: C-C in CS(=O)(=O)CC=CC(=O)C[N+](=O)[O-] 97.1, Cl-Cl in chlorine (ClCl) 57.8
  formed: C-Cl in O=C(Cl)C[N+](=O)[O-] 82.3, C-Cl in CS(=O)(=O)CC=CCl 96.0